# Calculated reaction energies (gas phase, 298.15 K, machine-learned potential, ±0.03 eV)

{"reaction": "Oc1ccc(O)nn1 + ClCl = Oc1cc(Cl)c(O)nn1 + Cl", "reaction_enthalpy_ev": -1.146}
{"reaction": "CCOC + ClCl = COCCCl + Cl", "reaction_enthalpy_ev": -1.191}
{"reaction": "N#CC=CCC(=O)O + ClCl = N#CC=CC(Cl)C(=O)O + Cl", "reaction_enthalpy_ev": -0.971}